Computed bond strengths (gas phase, 298.15 K, ±0.5 kcal/mol)

**ON=CC1CCSCS1**

bond: radicals formed, bond dissociation enthalpy (kcal/mol)
N-O: [OH] + [N]=CC1CCSCS1, 60.9
C-H: ON=C[C]1CCSCS1 + [H], 80.5
O-H: [O]N=CC1CCSCS1 + [H], 84.9
C-H: ON=CC1CCS[CH]S1 + [H], 89.5
C-C: [CH]=NO + [CH]1CCSCS1, 89.5
C-H: ON=CC1C[CH]SCS1 + [H], 93.8
C-H: ON=CC1[CH]CSCS1 + [H], 97.2
C-H: ON=[C]C1CCSCS1 + [H], 104.8

**C#CCC(=N)OC**

C-O: C#CCC(=N)[O] + [CH3], 80.9
C-C: C#C[CH2] + CO[C]=N, 83.4
C-H: C#C[CH]C(=N)OC + [H], 85.5
C-H: C#CCC(=N)O[CH2] + [H], 99.3
C-O: C#CC[C]=N + C[O], 101.0
N-H: C#CCC(=[N])OC + [H], 101.0
C-C: [C]#C + [CH2]C(=N)OC, 119.0
C-H: [C]#CCC(=N)OC + [H], 133.7

**C#Cc1ccc(C)o1**

C-H: C#Cc1ccc([CH2])o1 + [H], 85.9
C-C: C#Cc1cc[c]o1 + [CH3], 113.3
C-H: C#Cc1c[c]c(C)o1 + [H], 120.0
C-H: C#Cc1[c]cc(C)o1 + [H], 120.3
C-H: [C]#Cc1ccc(C)o1 + [H], 123.2
C-C: [C]#C + Cc1cc[c]o1, 146.9

**CC(C)(C)NCc1c(Br)nnn1B(O)OC(=O)O**

C-N: CC(C)(C)[NH] + [CH2]c1c(Br)nnn1B(O)OC(=O)O, 70.9
C-H: CC(C)(C)N[CH]c1c(Br)nnn1B(O)OC(=O)O + [H], 78.8
C-N: C[C](C)C + [NH]Cc1c(Br)nnn1B(O)OC(=O)O, 86.1
C-Br: CC(C)(C)NCc1[c]nnn1B(O)OC(=O)O + [Br], 86.8
C-C: [CH3] + C[C](C)NCc1c(Br)nnn1B(O)OC(=O)O, 86.9
N-H: CC(C)(C)[N]Cc1c(Br)nnn1B(O)OC(=O)O + [H], 97.9
C-O: CC(C)(C)NCc1c(Br)nnn1B([O])O + O=[C]O, 98.1
C-H: [CH2]C(C)(C)NCc1c(Br)nnn1B(O)OC(=O)O + [H], 103.2
O-H: CC(C)(C)NCc1c(Br)nnn1B(O)OC([O])=O + [H], 108.7
C-C: [CH2]NC(C)(C)C + O=C(O)OB(O)n1[c]c(Br)nn1, 109.1
O-H: CC(C)(C)NCc1c(Br)nnn1B([O])OC(=O)O + [H], 112.1
C-O: CC(C)(C)NCc1c(Br)nnn1B(O)O[C]=O + [OH], 112.3
B-N: CC(C)(C)NCC1=C(Br)N=N[N]1 + O=C(O)O[B]O, 126.4
B-O: CC(C)(C)NCc1c(Br)nnn1[B]O + [O]C(=O)O, 134.4
B-O: CC(C)(C)NCc1c(Br)nnn1[B]OC(=O)O + [OH], 157.1

**C=CN(C)CCC(=O)O**

C-N: C=C[N]CCC(=O)O + [CH3], 68.2
C-N: C=C[N]C + [CH2]CC(=O)O, 69.6
C-C: [CH2]N(C)C=C + [CH2]C(=O)O, 76.2
C-H: [CH2]N(C=C)CCC(=O)O + [H], 90.9
C-H: C=CN(C)[CH]CC(=O)O + [H], 91.3
C-C: [CH2]CN(C)C=C + O=[C]O, 92.9
C-H: C=CN(C)C[CH]C(=O)O + [H], 94.3
C-N: [CH]=C + C[N]CCC(=O)O, 94.9
C-H: C=[C]N(C)CCC(=O)O + [H], 106.5
O-H: C=CN(C)CCC([O])=O + [H], 106.5
C-O: C=CN(C)CC[C]=O + [OH], 109.2
C-H: [CH]=CN(C)CCC(=O)O + [H], 112.7

**COC(=O)CC(=O)CO**

C-H: COC(=O)CC(=O)[CH]O + [H], 80.6
C-C: [CH2]C(=O)OC + O=[C]CO, 80.9
C-C: COC(=O)C[C]=O + [CH2]O, 83.2
C-C: CO[C]=O + [CH2]C(=O)CO, 85.8
C-O: [CH2]C(=O)CC(=O)OC + [OH], 89.7
C-O: [CH3] + [O]C(=O)CC(=O)CO, 89.8
C-H: COC(=O)[CH]C(=O)CO + [H], 94.1
C-H: [CH2]OC(=O)CC(=O)CO + [H], 100.3
C-O: C[O] + O=[C]CC(=O)CO, 101.0
O-H: COC(=O)CC(=O)C[O] + [H], 106.6

**COC(=O)CC(C)OC(=O)Cc1ccco1**

C-C: COC(=O)CC(C)O[C]=O + [CH2]c1ccco1, 77.4
C-H: COC(=O)CC(C)OC(=O)[CH]c1ccco1 + [H], 80.0
C-C: [CH2]C(=O)OC + C[CH]OC(=O)Cc1ccco1, 86.5
C-O: [CH3] + CC(CC([O])=O)OC(=O)Cc1ccco1, 88.7
C-O: C[CH]CC(=O)OC + [O]C(=O)Cc1ccco1, 91.5
C-C: COC(=O)C[CH]OC(=O)Cc1ccco1 + [CH3], 91.6
C-C: CO[C]=O + [CH2]C(C)OC(=O)Cc1ccco1, 95.4
C-H: COC(=O)[CH]C(C)OC(=O)Cc1ccco1 + [H], 97.1
C-H: COC(=O)C[C](C)OC(=O)Cc1ccco1 + [H], 99.8
C-H: [CH2]OC(=O)CC(C)OC(=O)Cc1ccco1 + [H], 100.0
C-O: C[O] + CC(C[C]=O)OC(=O)Cc1ccco1, 101.5
C-O: COC(=O)CC(C)[O] + O=[C]Cc1ccco1, 102.5
C-H: [CH2]C(CC(=O)OC)OC(=O)Cc1ccco1 + [H], 103.2
C-C: [CH2]C(=O)OC(C)CC(=O)OC + [c]1ccco1, 107.9
C-H: COC(=O)CC(C)OC(=O)Cc1c[c]co1 + [H], 119.9
C-H: COC(=O)CC(C)OC(=O)Cc1[c]cco1 + [H], 120.1
C-H: COC(=O)CC(C)OC(=O)Cc1cc[c]o1 + [H], 120.4

**[N-]=[N+]=NC1CCCC1C(F)(F)F**

C-N: [N]=[N+]=[N-] + FC(F)(F)C1[CH]CCC1, 70.5
C-H: [N-]=[N+]=N[C]1CCCC1C(F)(F)F + [H], 90.1
C-C: [N-]=[N+]=NC1[CH]CCC1 + F[C](F)F, 97.7
C-H: [N-]=[N+]=NC1C[CH]CC1C(F)(F)F + [H], 98.1
C-H: [N-]=[N+]=NC1[CH]CCC1C(F)(F)F + [H], 98.3
C-H: [N-]=[N+]=NC1CC[CH]C1C(F)(F)F + [H], 98.7
C-H: [N-]=[N+]=NC1CCC[C]1C(F)(F)F + [H], 99.4
C-F: [N-]=[N+]=NC1CCCC1[C](F)F + [F], 127.8